Bonds broken and formed, computed (isolated molecules, 298.15 K, bond dissociation enthalpies in kcal/mol, ±0.6 kcal/mol)

N#Cc1coc(-c2ccccc2)n1 + ClCl (chlorine) -> Clc1ccccc1 (chlorobenzene) + N#Cc1coc(Cl)n1
Broken: C-C in N#Cc1coc(-c2ccccc2)n1 129.8, Cl-Cl in ClCl (chlorine) 57.8
Formed: C-Cl in Clc1ccccc1 (chlorobenzene) 96.9, C-Cl in N#Cc1coc(Cl)n1 99.7
ΔH = 187.6 - 196.6 = -9.0 kcal/mol

O=C(O)CC(=O)OC[N+](=O)[O-] + N (ammonia) -> NCOC(=O)CC(=O)O + O=[NH+][O-]
Broken: C-N in O=C(O)CC(=O)OC[N+](=O)[O-] 59.0, N-H in N (ammonia) 107.2
Formed: C-N in NCOC(=O)CC(=O)O 92.0, N-H in O=[NH+][O-] 70.4
ΔH = 166.2 - 162.4 = 3.8 kcal/mol